Molecules relaxed and distorted, calculated positions (Å). Atoms in the order of the SMILES, hydrogens last

**C=C(C=O)CO/C=C\[S@](C)=O**

64.7 kcal/mol higher:
21
positions
C 1.850 -0.390 1.126
C 0.701 -0.427 1.978
C 0.907 -0.873 3.435
O -0.003 -1.096 4.213
C -0.629 0.026 1.769
O -0.614 0.358 0.233
C -0.908 -0.811 -0.625
C -0.447 -0.626 -1.866
S 0.423 0.816 -2.512
C -1.027 1.793 -2.679
O 0.748 0.315 -3.924
H 2.761 -0.699 1.635
H 1.750 -0.036 0.214
H 1.864 -1.163 3.658
H -1.322 -0.743 1.983
H -0.783 0.843 2.153
H -1.134 -1.657 -0.153
H -0.458 -1.486 -2.569
H -0.798 2.756 -3.195
H -1.466 1.984 -1.793
H -1.703 1.229 -3.328

Relaxed:
21
positions
C 1.847 -0.405 1.257
C 0.769 -0.442 2.045
C 0.901 -0.948 3.422
O -0.029 -1.008 4.197
C -0.601 0.010 1.634
O -0.669 0.331 0.251
C -0.779 -0.743 -0.570
C -0.415 -0.663 -1.849
S 0.431 0.754 -2.504
C -1.023 1.791 -2.716
O 0.894 0.372 -3.857
H 2.802 -0.750 1.632
H 1.804 -0.036 0.242
H 1.913 -1.276 3.714
H -1.337 -0.757 1.883
H -0.877 0.914 2.173
H -1.218 -1.636 -0.137
H -0.545 -1.481 -2.542
H -0.684 2.731 -3.145
H -1.474 1.955 -1.739
H -1.711 1.287 -3.392

**C=CO[C@H](/C=C/C1CCC1)C(N)=O**

55.5 kcal/mol higher:
28
positions
C -0.848 3.442 2.438
C 0.101 2.522 2.272
O 0.181 1.569 1.302
C -0.937 1.461 0.440
C -0.891 0.145 -0.277
C 0.041 -0.790 -0.097
C 0.070 -2.087 -0.820
C 1.377 -2.510 -1.539
C 1.098 -3.963 -1.102
C 0.187 -3.393 0.007
C -0.990 2.580 -0.605
N 0.205 3.116 -0.926
O -2.361 2.981 -1.280
H -0.752 4.121 3.271
H -1.701 3.555 1.789
H 0.955 2.451 2.931
H -1.863 1.536 1.016
H -1.694 -0.001 -0.991
H 0.832 -0.615 0.624
H -0.772 -2.160 -1.510
H 1.463 -2.290 -2.601
H 2.245 -2.104 -1.019
H 1.943 -4.579 -0.803
H 0.517 -4.496 -1.852
H -0.732 -3.921 0.253
H 0.752 -3.212 0.923
H 0.234 3.867 -1.590
H 1.027 2.865 -0.409

Relaxed:
28
positions
C -0.848 3.442 2.438
C 0.101 2.522 2.272
O 0.181 1.569 1.302
C -0.937 1.461 0.440
C -0.891 0.145 -0.277
C 0.041 -0.790 -0.097
C 0.070 -2.087 -0.820
C 1.377 -2.510 -1.539
C 1.098 -3.963 -1.102
C 0.187 -3.393 0.007
C -0.990 2.580 -0.605
N 0.205 3.116 -0.926
O -2.045 2.889 -1.124
H -0.752 4.121 3.271
H -1.701 3.555 1.789
H 0.955 2.451 2.931
H -1.863 1.536 1.016
H -1.694 -0.001 -0.991
H 0.832 -0.615 0.624
H -0.772 -2.160 -1.510
H 1.463 -2.290 -2.601
H 2.245 -2.104 -1.019
H 1.943 -4.579 -0.803
H 0.517 -4.496 -1.852
H -0.732 -3.921 0.253
H 0.752 -3.212 0.923
H 0.234 3.867 -1.590
H 1.027 2.865 -0.409